Heats of reaction, calculated (isolated molecules, 298.15 K, ±2 kJ/mol):

{"reaction": "CS(=O)(=O)NCS + ClCl → O=S(=O)(CCl)NCS + Cl", "type": "chlorination of a saturated carbon", "delta_h_kj_per_mol": -91, "delta_g_kj_per_mol": -90, "log10_k": 15.8}
{"reaction": "CS(=O)(=O)NCS + ClCl → CS(=O)(=O)NC(S)Cl + Cl", "type": "chlorination of a saturated carbon", "delta_h_kj_per_mol": -116, "delta_g_kj_per_mol": -114, "log10_k": 20.0}